## Proton affinities of COC(CCC(F)(F)F)COC(C)=O (computed, isolated molecules, 298.15 K, from a machine-learned potential, ±2 kJ/mol)

ion formed: atom, proton affinity (kJ/mol)
COC(CCC(F)(F)F)COC(C)=[OH+]: O, 877.3
C[OH+]C(CCC(F)(F)F)COC(C)=O: O, 874.4
COC(CCC(F)(F)F)C[OH+]C(C)=O: O, 773.4